# Vibrations, computed (gas phase, harmonic)

## CC(=O)Nc1ncc2c(n1)CO[C@H]1[C@@H](S)CO[C@H](F)[C@]21C(C)=O, C14H16FN3O4S

Frequencies (harmonic, cm-1): 26, 39, 60, 82, 86, 105, 113, 130, 146, 153, 166, 189, 196, 198, 216, 222, 240, 268, 313, 315, 343, 366, 378, 394, 417, 426, 437, 469, 482, 555, 564, 565, 584, 599, 620, 648, 658, 684, 711, 713, 731, 797, 809, 819, 866, 888, 914, 944, 958, 974, 988, 1006, 1014, 1029, 1036, 1049, 1054, 1055, 1066, 1109, 1146, 1168, 1177, 1202, 1215, 1228, 1235, 1261, 1271, 1287, 1301, 1316, 1333, 1338, 1370, 1379, 1383, 1393, 1399, 1413, 1416, 1428, 1454, 1458, 1475, 1477, 1482, 1484, 1490, 1511, 1531, 1617, 1645, 1760, 1765, 2709, 2960, 3014, 3035, 3054, 3070, 3076, 3110, 3118, 3131, 3135, 3147, 3165, 3178, 3180, 3601
Zero-point energy: 188.0 kcal/mol
Entropy at 298.15 K (vibrations below 60 cm^-1 counted as 60): 623.8 J/(mol K)
Rotational constants (GHz): 0.565, 0.141, 0.132

## CC(=O)Nc1ncc2c(n1)CO[C@H]1[C@@H](S)CO[C@H](F)[C@@]21C(C)=O, C14H16FN3O4S

Frequencies (harmonic, cm-1): 28, 40, 43, 66, 82, 91, 105, 136, 138, 168, 178, 187, 198, 212, 214, 254, 262, 288, 299, 312, 318, 337, 349, 382, 402, 420, 437, 452, 510, 548, 562, 566, 568, 587, 604, 629, 678, 685, 713, 717, 744, 800, 810, 816, 866, 901, 922, 954, 973, 980, 983, 1020, 1035, 1038, 1044, 1056, 1066, 1078, 1102, 1137, 1138, 1155, 1163, 1184, 1212, 1220, 1242, 1266, 1273, 1285, 1296, 1312, 1332, 1337, 1354, 1374, 1384, 1395, 1405, 1409, 1415, 1423, 1449, 1459, 1470, 1478, 1482, 1484, 1489, 1505, 1533, 1614, 1644, 1754, 1768, 2710, 3007, 3033, 3036, 3057, 3058, 3070, 3072, 3122, 3135, 3148, 3149, 3169, 3176, 3178, 3598
Zero-point energy: 188.0 kcal/mol
Entropy at 298.15 K (vibrations below 60 cm^-1 counted as 60): 627.6 J/(mol K)
Rotational constants (GHz): 0.461, 0.144, 0.125

## c1nc2c(c3nscc13)OCCCC2, C10H10N2OS

Frequencies (harmonic, cm-1): 60, 96, 171, 185, 206, 253, 293, 331, 363, 394, 454, 489, 499, 512, 560, 587, 641, 674, 742, 767, 779, 812, 828, 842, 853, 886, 909, 925, 956, 973, 1002, 1081, 1104, 1112, 1157, 1168, 1197, 1230, 1265, 1299, 1306, 1319, 1338, 1376, 1387, 1405, 1415, 1416, 1457, 1476, 1485, 1493, 1503, 1526, 1552, 1637, 3025, 3027, 3030, 3033, 3075, 3084, 3112, 3115, 3162, 3245
Zero-point energy: 118.2 kcal/mol
Entropy at 298.15 K (vibrations below 60 cm^-1 counted as 60): 427.5 J/(mol K)
Rotational constants (GHz): 1.363, 0.453, 0.353

## Nc1ccc([C@H]2C=CC2)cc1, C10H11N

Frequencies (harmonic, cm-1): 33, 96, 120, 221, 262, 269, 344, 394, 408, 419, 535, 539, 636, 649, 673, 739, 799, 830, 833, 849, 871, 918, 929, 942, 954, 974, 1010, 1015, 1034, 1091, 1104, 1139, 1145, 1193, 1197, 1228, 1233, 1299, 1304, 1323, 1352, 1371, 1470, 1481, 1558, 1610, 1634, 1657, 1675, 3051, 3056, 3107, 3164, 3165, 3180, 3182, 3184, 3213, 3565, 3667
Zero-point energy: 115.6 kcal/mol
Entropy at 298.15 K (vibrations below 60 cm^-1 counted as 60): 401.6 J/(mol K)
Rotational constants (GHz): 3.467, 0.605, 0.557

## C=C[C@H](Cc1ccccc1)C[C@@H](Br)C=C, C14H17Br

Frequencies (harmonic, cm-1): 19, 38, 41, 63, 75, 99, 127, 128, 190, 247, 265, 280, 300, 335, 364, 380, 412, 468, 518, 534, 585, 614, 629, 690, 713, 751, 772, 826, 840, 858, 862, 925, 931, 941, 953, 986, 988, 1006, 1019, 1023, 1023, 1029, 1049, 1054, 1080, 1107, 1134, 1164, 1173, 1192, 1199, 1202, 1233, 1262, 1300, 1310, 1322, 1332, 1338, 1357, 1372, 1373, 1405, 1456, 1465, 1487, 1493, 1502, 1533, 1632, 1653, 1684, 1690, 3031, 3043, 3054, 3082, 3093, 3110, 3126, 3142, 3149, 3166, 3168, 3170, 3186, 3196, 3208, 3234, 3240
Zero-point energy: 169.8 kcal/mol
Entropy at 298.15 K (vibrations below 60 cm^-1 counted as 60): 532.4 J/(mol K)
Rotational constants (GHz): 0.601, 0.261, 0.219

## O=C1[C@H](Cl)CC[C@@H]1Oc1ccccc1, C11H11ClO2

Frequencies (harmonic, cm-1): 25, 35, 61, 115, 161, 196, 228, 270, 307, 340, 390, 419, 497, 516, 582, 588, 615, 623, 648, 702, 729, 767, 830, 833, 841, 888, 906, 942, 975, 979, 997, 1018, 1040, 1049, 1073, 1102, 1123, 1170, 1176, 1178, 1195, 1200, 1255, 1276, 1283, 1320, 1321, 1331, 1347, 1358, 1388, 1488, 1492, 1505, 1532, 1639, 1650, 1815, 3004, 3042, 3078, 3133, 3140, 3142, 3185, 3193, 3206, 3213, 3224
Zero-point energy: 124.2 kcal/mol
Entropy at 298.15 K (vibrations below 60 cm^-1 counted as 60): 459.0 J/(mol K)
Rotational constants (GHz): 1.615, 0.303, 0.291